Computed bonds broken and formed (gas phase, 298.15 K, bond dissociation enthalpies in kcal/mol, ±0.6 kcal/mol):

CCc1cccc(C=CCOC(C)=O)c1 + hydrogen, [H][H] → ethane, CC + CC(=O)OCC=Cc1ccccc1
Broken: C-C in CCc1cccc(C=CCOC(C)=O)c1 102.2, H-H in hydrogen, [H][H] 104.1
Formed: C-H in ethane, CC 101.0, C-H in CC(=O)OCC=Cc1ccccc1 112.6
ΔH = 206.3 - 213.6 = -7.3 kcal/mol